# Reaction thermochemistry (calculated, gas phase, 298.15 K, machine-learned potential, ±0.03 eV)

| reaction | reaction enthalpy (eV) | ΔG (eV) |
| --- | --- | --- |
| CC(=NO)c1cccc(OCBr)c1 + O (water) -> CC(=O)c1cccc(OCBr)c1 + NO (hydroxylamine) | 0.439 | 0.384 |
| CC(=O)c1cc(OCBr)cc([N+](=O)[O-])c1 + O (water) -> CC(=O)c1cccc(OCBr)c1 + O[N+](=O)[O-] (nitric acid) | 1.259 | 1.190 |
| NC=CCC(O)Br -> NC=CC=CBr + O (water) | 0.441 | -0.062 |
| NC(Cl)CC=CBr -> NC=CC=CBr + Cl (hydrogen chloride) | 0.446 | -0.014 |
| Cc1cc2ccc(Cl)cc2o1 + FC(F)F (fluoroform) -> FC(F)(F)c1cc2ccc(Cl)cc2o1 + C (methane) | 0.053 | 0.133 |
| O=[N+]([O-])c1cc2cc(C(F)(F)F)oc2cc1Cl + O (water) -> FC(F)(F)c1cc2ccc(Cl)cc2o1 + O[N+](=O)[O-] (nitric acid) | 0.955 | 0.893 |